## Computed vibrations of Clc1cccc(CNCC[C@@H]2CO[C@@H]3NCCC[C@@H]3C2)c1, C17H25ClN2O (isolated molecules, harmonic)

Harmonic vibrations (cm^-1): 18, 32, 46, 49, 61, 117, 119, 153, 181, 193, 200, 222, 239, 248, 279, 296, 308, 356, 381, 386, 397, 419, 428, 449, 460, 478, 542, 588, 604, 617, 640, 663, 696, 714, 781, 795, 806, 828, 843, 869, 882, 887, 914, 919, 923, 930, 948, 954, 990, 992, 1015, 1017, 1020, 1034, 1039, 1076, 1084, 1100, 1106, 1123, 1134, 1135, 1138, 1147, 1169, 1175, 1178, 1183, 1199, 1213, 1233, 1242, 1252, 1267, 1286, 1297, 1301, 1315, 1317, 1339, 1341, 1348, 1357, 1362, 1368, 1373, 1379, 1387, 1388, 1405, 1410, 1426, 1428, 1461, 1476, 1482, 1489, 1496, 1505, 1510, 1516, 1518, 1528, 1529, 1559, 1624, 1649, 2878, 2936, 2936, 2981, 2999, 3013, 3018, 3030, 3034, 3037, 3043, 3044, 3055, 3070, 3071, 3083, 3090, 3097, 3112, 3178, 3182, 3197, 3214, 3477, 3522
Zero-point energy: 253.9 kcal/mol
Entropy at 298.15 K (vibrations below 60 cm^-1 counted as 60): 589.9 J/(mol K)
Rotational constants (GHz): 0.355, 0.232, 0.156